Bond strengths, computed (isolated molecules, 298.15 K, some bonds left out, ±0.5 kcal/mol)

COC1CCCCC2CCCCC21CCO:

bond	radicals formed	bond dissociation enthalpy (kcal/mol)
C-C	COC1CCCCC2CCCC[C]21 + [CH2]CO	82.1
C-O	methoxy radical, C[O] + OCCC12[CH]CCCCC1CCCC2	84.5
C-O	methyl radical, [CH3] + [O]C1CCCCC2CCCCC12CCO	84.8
C-C	[CH2]C12CCCCC1CCCCC2OC + [CH2]O	85.3
C-H	COC1[CH]CCCC2CCCCC21CCO + hydrogen atom, [H]	94.2
C-H	COC1CCCC[C]2CCCCC21CCO + hydrogen atom, [H]	94.7
C-O	[CH2]CC12CCCCC1CCCCC2OC + hydroxyl radical, [OH]	95.7
C-H	CO[C]1CCCCC2CCCCC12CCO + hydrogen atom, [H]	95.7
C-H	COC1CCCCC2CCCCC21C[CH]O + hydrogen atom, [H]	96.5
C-H	[CH2]OC1CCCCC2CCCCC21CCO + hydrogen atom, [H]	97.5
C-H	COC1CCCCC2CCC[CH]C21CCO + hydrogen atom, [H]	97.8
C-H	COC1CCC[CH]C2CCCCC21CCO + hydrogen atom, [H]	97.9
C-H	COC1CC[CH]CC2CCCCC21CCO + hydrogen atom, [H]	98.4
C-H	COC1C[CH]CCC2CCCCC21CCO + hydrogen atom, [H]	98.5
C-H	COC1CCCCC2CC[CH]CC21CCO + hydrogen atom, [H]	99.3
C-H	COC1CCCCC2[CH]CCCC21CCO + hydrogen atom, [H]	99.8
C-H	COC1CCCCC2C[CH]CCC21CCO + hydrogen atom, [H]	99.8
C-H	COC1CCCCC2CCCCC21[CH]CO + hydrogen atom, [H]	101.1
O-H	COC1CCCCC2CCCCC21CC[O] + hydrogen atom, [H]	106.4

O=C(CCl)OO[N+](=O)[O-]:

bond	radicals formed	bond dissociation enthalpy (kcal/mol)
N-O	[O]OC(=O)CCl + O=[N+][O-]	27.7
O-O	[O]C(=O)CCl + [O][N+](=O)[O-]	28.8
C-Cl	[CH2]C(=O)OO[N+](=O)[O-] + chlorine atom, [Cl]	74.4
C-H	O=C([CH]Cl)OO[N+](=O)[O-] + hydrogen atom, [H]	90.9

CP(C)c1cccc(CCl)c1:

bond	radicals formed	bond dissociation enthalpy (kcal/mol)
C-P	methyl radical, [CH3] + C[P]c1cccc(CCl)c1	70.2
C-Cl	[CH2]c1cccc(P(C)C)c1 + chlorine atom, [Cl]	71.6
C-P	C[P]C + ClCc1c[c]ccc1	85.3
C-H	CP(C)c1cccc([CH]Cl)c1 + hydrogen atom, [H]	86.4
C-H	[CH2]P(C)c1cccc(CCl)c1 + hydrogen atom, [H]	97.0
C-C	CP(C)c1c[c]ccc1 + [CH2]Cl	100.3
C-H	CP(C)c1[c]ccc(CCl)c1 + hydrogen atom, [H]	111.7
C-H	CP(C)c1[c]c(CCl)ccc1 + hydrogen atom, [H]	111.7
C-H	CP(C)c1c[c]cc(CCl)c1 + hydrogen atom, [H]	112.4
C-H	CP(C)c1cc[c]c(CCl)c1 + hydrogen atom, [H]	113.1

OC(O)CC#CC1COCC1Cl:

bond	radicals formed	bond dissociation enthalpy (kcal/mol)
C-C	O[CH]O + [CH2]C#CC1COCC1Cl	81.4
C-Cl	OC(O)CC#CC1[CH]COC1 + chlorine atom, [Cl]	83.9
C-H	OC(O)CC#C[C]1COCC1Cl + hydrogen atom, [H]	86.3
C-H	OC(O)CC#CC1CO[CH]C1Cl + hydrogen atom, [H]	90.4
C-H	OC(O)[CH]C#CC1COCC1Cl + hydrogen atom, [H]	92.7
C-H	OC(O)CC#CC1[CH]OCC1Cl + hydrogen atom, [H]	95.2
C-H	OC(O)CC#CC1COC[C]1Cl + hydrogen atom, [H]	97.2
C-H	O[C](O)CC#CC1COCC1Cl + hydrogen atom, [H]	97.3
C-O	hydroxyl radical, [OH] + O[CH]CC#CC1COCC1Cl	100.1
O-H	[O]C(O)CC#CC1COCC1Cl + hydrogen atom, [H]	108.0
C-C	[C]#CCC(O)O + ClC1[CH]COC1	122.9
C-C	[CH2]C(O)O + [C]#CC1COCC1Cl	128.4